Calculated acidities (gas phase, 298.15 K, from a machine-learned potential, ±3 kJ/mol)

COc1cc(N(C)C)c2c(n1)C(NO)(S(N)(=O)=O)C2:

{"ion_formed": "COc1cc(N(C)C)c2c(n1)C(NO)(S([NH-])(=O)=O)C2", "atom": "N", "deprotonation_enthalpy_kj_per_mol": 1408.6}
{"ion_formed": "COc1cc(N(C)C)c2c(n1)C([N-]O)(S(N)(=O)=O)C2", "atom": "N", "deprotonation_enthalpy_kj_per_mol": 1508.6}

COc1cc(N(N)P(C)C)ccn1:

{"ion_formed": "COc1cc(N([NH-])P(C)C)ccn1", "atom": "N", "deprotonation_enthalpy_kj_per_mol": 1539.3}

COc1cc(NC(C)=O)c(C=O)cc1C(=O)O:

{"ion_formed": "COc1cc(NC(C)=O)c(C=O)cc1C(=O)[O-]", "atom": "O", "deprotonation_enthalpy_kj_per_mol": 1401.8}
{"ion_formed": "COc1cc([N-]C(C)=O)c(C=O)cc1C(=O)O", "atom": "N", "deprotonation_enthalpy_kj_per_mol": 1428.8}
{"ion_formed": "[CH2-]C(=O)Nc1cc(OC)c(C(=O)O)cc1C=O", "atom": "C", "deprotonation_enthalpy_kj_per_mol": 1470.2}

COc1cc(NO)cc(C(O)c2cccc(C)c2)n1:

{"ion_formed": "COc1cc([N-]O)cc(C(O)c2cccc(C)c2)n1", "atom": "N", "deprotonation_enthalpy_kj_per_mol": 1427.4}
{"ion_formed": "COc1cc(N[O-])cc(C(O)c2cccc(C)c2)n1", "atom": "O", "deprotonation_enthalpy_kj_per_mol": 1451.0}
{"ion_formed": "COc1cc(NO)cc(C([O-])c2cccc(C)c2)n1", "atom": "O", "deprotonation_enthalpy_kj_per_mol": 1513.7}

COc1cc(O)c2c(CCC(F)(F)B(O)O)ncnc2c1:

{"ion_formed": "COc1cc([O-])c2c(CCC(F)(F)B(O)O)ncnc2c1", "atom": "O", "deprotonation_enthalpy_kj_per_mol": 1342.3}
{"ion_formed": "COc1cc(O)c2c(CCC(F)(F)B([O-])O)ncnc2c1", "atom": "O", "deprotonation_enthalpy_kj_per_mol": 1469.4}

COc1cc(O)ccc1C#Cc1cc(N)cc(N)c1:

{"ion_formed": "COc1cc([O-])ccc1C#Cc1cc(N)cc(N)c1", "atom": "O", "deprotonation_enthalpy_kj_per_mol": 1416.7}
{"ion_formed": "COc1cc(O)ccc1C#Cc1cc([NH-])cc(N)c1", "atom": "N", "deprotonation_enthalpy_kj_per_mol": 1520.6}

COc1cc(O)ns1:

{"ion_formed": "COc1cc([O-])ns1", "atom": "O", "deprotonation_enthalpy_kj_per_mol": 1446.4}

COc1cc(OC)c2c(B(O)OC(O)OC)cc3c(c2c1)CCO3:

{"ion_formed": "COc1cc(OC)c2c(B([O-])OC(O)OC)cc3c(c2c1)CCO3", "atom": "O", "deprotonation_enthalpy_kj_per_mol": 1453.3}

COc1cc(OCC(C)[N+](=O)[O-])c(C)c(N(C)C)c1:

{"ion_formed": "COc1cc(OC[C-](C)[N+](=O)[O-])c(C)c(N(C)C)c1", "atom": "C", "deprotonation_enthalpy_kj_per_mol": 1428.1}